Molecules relaxed and distorted: calculated positions (Å); atoms in the order of the SMILES, hydrogens last

Cl[C@H]1CC[C@@H]1[C@@H]1CO1:

4.72 eV higher:
Cl1: at (-0.24, 1.49, -2.57)
C2: at (0.43, 0.98, -0.94)
C3: at (0.26, 2.11, 0.07)
C4: at (-0.01, 0.75, 0.98)
C5: at (-0.56, 0.04, -0.39)
C6: at (-0.28, -1.32, -0.46)
C7: at (0.00, -2.25, 0.53)
O8: at (1.05, -1.85, -0.10)
H9: at (1.34, 0.62, -1.35)
H10: at (1.09, 2.37, 0.42)
H11: at (-0.52, 2.75, 0.18)
H12: at (-0.82, 0.65, 1.91)
H13: at (0.78, 0.27, 1.34)
H14: at (-1.72, 0.24, -0.44)
H15: at (-0.50, -1.83, -1.49)
H16: at (-0.15, -1.92, 1.57)
H17: at (-0.11, -3.64, 0.35)

Relaxed:
Cl1: at (-0.35, 1.72, -2.55)
C2: at (0.31, 1.09, -1.03)
C3: at (0.27, 1.99, 0.21)
C4: at (-0.04, 0.72, 1.04)
C5: at (-0.52, 0.04, -0.27)
C6: at (-0.21, -1.40, -0.52)
C7: at (-0.05, -2.36, 0.57)
O8: at (1.09, -1.83, -0.12)
H9: at (1.31, 0.72, -1.24)
H10: at (1.17, 2.55, 0.44)
H11: at (-0.59, 2.66, 0.17)
H12: at (-0.76, 0.81, 1.84)
H13: at (0.87, 0.24, 1.40)
H14: at (-1.58, 0.24, -0.43)
H15: at (-0.51, -1.78, -1.50)
H16: at (-0.17, -2.01, 1.59)
H17: at (-0.25, -3.40, 0.39)

C=C(C)C(=C)/C=C/C(N)=O:

7.21 eV higher:
C1: at (0.57, 0.75, -2.40)
C2: at (0.72, 1.40, -1.21)
C3: at (0.89, 2.88, -1.30)
C4: at (0.29, 0.80, 0.35)
C5: at (0.39, 1.55, 1.30)
C6: at (0.17, -0.68, 0.23)
C7: at (-0.74, -1.45, 0.89)
C8: at (-0.71, -2.81, 1.06)
N9: at (-1.72, -3.35, 1.77)
O10: at (0.12, -3.60, 0.16)
H11: at (0.29, -0.38, -2.27)
H12: at (0.63, 1.11, -3.23)
H13: at (0.16, 3.43, -0.63)
H14: at (1.76, 3.02, -0.69)
H15: at (1.05, 3.16, -2.17)
H16: at (0.57, 2.35, 1.45)
H17: at (0.14, 0.97, 2.26)
H18: at (1.06, -1.28, -0.40)
H19: at (-1.33, -0.89, 1.57)
H20: at (-2.24, -2.82, 2.42)
H21: at (-1.65, -4.31, 1.75)

Relaxed:
C1: at (0.47, 0.70, -2.31)
C2: at (0.58, 1.40, -1.17)
C3: at (0.89, 2.87, -1.20)
C4: at (0.39, 0.75, 0.14)
C5: at (0.37, 1.45, 1.29)
C6: at (0.25, -0.71, 0.18)
C7: at (-0.65, -1.37, 0.91)
C8: at (-0.69, -2.85, 0.90)
N9: at (-1.65, -3.40, 1.70)
O10: at (0.07, -3.54, 0.25)
H11: at (0.23, -0.35, -2.32)
H12: at (0.61, 1.18, -3.27)
H13: at (0.08, 3.45, -0.75)
H14: at (1.79, 3.09, -0.64)
H15: at (1.02, 3.21, -2.22)
H16: at (0.48, 2.53, 1.30)
H17: at (0.28, 0.95, 2.24)
H18: at (0.92, -1.31, -0.43)
H19: at (-1.38, -0.83, 1.51)
H20: at (-2.31, -2.83, 2.20)
H21: at (-1.75, -4.40, 1.71)

CC#C[C@H]1COC(=O)[C@H]1S:

0.58 eV higher:
C1: at (1.80, 2.35, 2.03)
C2: at (0.92, 1.38, 1.41)
C3: at (0.17, 0.48, 0.92)
C4: at (-0.68, -0.47, 0.30)
C5: at (-1.68, 0.15, -0.67)
O6: at (-2.12, -0.98, -1.52)
C7: at (-1.17, -1.91, -1.55)
O8: at (-1.20, -2.87, -2.19)
C9: at (0.00, -1.56, -0.62)
S10: at (1.31, -0.72, -1.57)
H11: at (2.75, 2.32, 1.54)
H12: at (1.95, 2.13, 3.10)
H13: at (1.37, 3.33, 1.93)
H14: at (-1.27, -1.04, 1.05)
H15: at (-2.60, 0.53, -0.21)
H16: at (-1.27, 0.87, -1.28)
H17: at (0.36, -2.37, -0.08)
H18: at (1.36, -1.73, -2.50)

Relaxed:
C1: at (1.79, 2.34, 2.01)
C2: at (0.90, 1.35, 1.41)
C3: at (0.18, 0.52, 0.92)
C4: at (-0.69, -0.47, 0.29)
C5: at (-1.71, 0.14, -0.68)
O6: at (-2.10, -0.96, -1.52)
C7: at (-1.14, -1.91, -1.54)
O8: at (-1.21, -2.90, -2.20)
C9: at (-0.01, -1.51, -0.60)
S10: at (1.31, -0.74, -1.59)
H11: at (2.76, 2.32, 1.53)
H12: at (1.93, 2.14, 3.07)
H13: at (1.37, 3.34, 1.90)
H14: at (-1.24, -1.01, 1.06)
H15: at (-2.60, 0.52, -0.19)
H16: at (-1.25, 0.91, -1.30)
H17: at (0.37, -2.37, -0.06)
H18: at (1.33, -1.72, -2.51)

CC(=O)C[C@H](Br)CCCl:

Relaxed:
C1: at (1.44, 2.12, -0.95)
C2: at (1.09, 1.14, 0.14)
O3: at (0.93, 1.48, 1.29)
C4: at (0.99, -0.31, -0.29)
C5: at (0.29, -1.17, 0.75)
Br6: at (0.42, -3.04, 0.17)
C7: at (-1.16, -0.84, 1.05)
C8: at (-2.12, -0.85, -0.12)
Cl9: at (-2.04, 0.65, -1.10)
H10: at (2.30, 1.77, -1.52)
H11: at (0.60, 2.18, -1.64)
H12: at (1.64, 3.10, -0.52)
H13: at (0.50, -0.38, -1.26)
H14: at (2.01, -0.68, -0.43)
H15: at (0.85, -1.15, 1.68)
H16: at (-1.52, -1.56, 1.78)
H17: at (-1.18, 0.14, 1.53)
H18: at (-1.92, -1.68, -0.80)
H19: at (-3.14, -0.91, 0.22)

1.22 eV higher:
C1: at (1.43, 2.14, -1.04)
C2: at (1.06, 1.13, 0.18)
O3: at (0.92, 1.48, 1.31)
C4: at (1.00, -0.28, -0.31)
C5: at (0.25, -1.17, 0.83)
Br6: at (0.39, -3.07, 0.18)
C7: at (-1.17, -0.87, 0.99)
C8: at (-2.14, -0.87, -0.17)
Cl9: at (-2.04, 0.66, -1.11)
H10: at (2.35, 1.71, -1.52)
H11: at (0.51, 2.13, -1.66)
H12: at (1.67, 3.10, -0.55)
H13: at (0.48, -0.45, -1.31)
H14: at (2.12, -0.61, -0.48)
H15: at (0.84, -1.19, 1.67)
H16: at (-1.51, -1.61, 1.85)
H17: at (-1.13, 0.21, 1.48)
H18: at (-1.91, -1.73, -0.77)
H19: at (-3.21, -1.02, 0.24)

C/N=C(/C[Si](C)(C)C)C(F)(F)F:

3.15 eV higher:
C1: at (1.51, 2.96, -0.84)
N2: at (0.37, 2.37, -0.83)
C3: at (0.30, 1.36, 0.47)
C4: at (-0.90, 0.52, 0.71)
Si5: at (-0.83, -1.17, -0.15)
C6: at (0.66, -2.14, 0.42)
C7: at (-2.40, -2.08, 0.30)
C8: at (-0.74, -0.88, -1.99)
C9: at (1.46, 1.20, 1.46)
F10: at (1.18, 0.32, 2.43)
F11: at (2.58, 0.78, 0.86)
F12: at (1.75, 2.36, 2.07)
H13: at (1.18, 4.00, -0.88)
H14: at (2.36, 2.89, -0.16)
H15: at (1.84, 2.70, -1.85)
H16: at (-1.76, 1.04, 0.28)
H17: at (-1.09, 0.37, 1.77)
H18: at (0.66, -2.28, 1.50)
H19: at (0.66, -3.13, -0.05)
H20: at (1.59, -1.65, 0.15)
H21: at (-2.43, -3.06, -0.19)
H22: at (-3.28, -1.52, -0.01)
H23: at (-2.47, -2.25, 1.37)
H24: at (-1.63, -0.37, -2.35)
H25: at (0.12, -0.26, -2.24)
H26: at (-0.65, -1.83, -2.53)

Relaxed:
C1: at (1.51, 2.96, -0.84)
N2: at (0.36, 2.14, -0.53)
C3: at (0.30, 1.36, 0.47)
C4: at (-0.90, 0.52, 0.71)
Si5: at (-0.83, -1.17, -0.15)
C6: at (0.66, -2.14, 0.42)
C7: at (-2.40, -2.08, 0.30)
C8: at (-0.74, -0.88, -1.99)
C9: at (1.46, 1.20, 1.46)
F10: at (1.18, 0.32, 2.43)
F11: at (2.58, 0.78, 0.86)
F12: at (1.75, 2.36, 2.07)
H13: at (1.18, 4.00, -0.88)
H14: at (2.36, 2.89, -0.16)
H15: at (1.84, 2.70, -1.85)
H16: at (-1.76, 1.04, 0.28)
H17: at (-1.09, 0.37, 1.77)
H18: at (0.66, -2.28, 1.50)
H19: at (0.66, -3.13, -0.05)
H20: at (1.59, -1.65, 0.15)
H21: at (-2.43, -3.06, -0.19)
H22: at (-3.28, -1.52, -0.01)
H23: at (-2.47, -2.25, 1.37)
H24: at (-1.63, -0.37, -2.35)
H25: at (0.12, -0.26, -2.24)
H26: at (-0.65, -1.83, -2.53)

CN(CB(O)O)C(=O)CO:

10.56 eV higher:
C1: at (-1.87, -0.90, -0.21)
N2: at (-0.60, -0.20, -0.29)
C3: at (-0.61, 1.32, 0.07)
B4: at (0.02, 1.72, 1.39)
O5: at (-0.71, 2.44, 2.33)
O6: at (1.41, 1.48, 1.58)
C7: at (0.51, -0.53, -0.67)
O8: at (1.58, 0.36, -1.04)
C9: at (1.04, -1.78, -1.03)
O10: at (2.10, -2.10, -1.79)
H11: at (-1.33, -1.93, -0.42)
H12: at (-2.26, -0.82, -0.88)
H13: at (-1.96, -1.04, 0.97)
H14: at (-0.41, 1.81, -0.91)
H15: at (-1.97, 1.23, 0.42)
H16: at (-0.10, 2.70, 3.14)
H17: at (1.71, 1.22, 0.62)
H18: at (0.04, -2.26, -2.05)
H19: at (0.72, -2.72, -0.45)
H20: at (2.37, -1.22, -1.59)

Relaxed:
C1: at (-1.63, -1.02, -0.07)
N2: at (-0.52, -0.10, -0.22)
C3: at (-0.77, 1.31, 0.12)
B4: at (0.01, 1.83, 1.41)
O5: at (-0.72, 2.40, 2.40)
O6: at (1.35, 1.72, 1.53)
C7: at (0.67, -0.45, -0.73)
O8: at (1.60, 0.36, -0.84)
C9: at (0.89, -1.88, -1.20)
O10: at (2.18, -2.00, -1.72)
H11: at (-1.31, -2.04, -0.21)
H12: at (-2.42, -0.79, -0.79)
H13: at (-2.04, -0.92, 0.93)
H14: at (-0.49, 1.92, -0.74)
H15: at (-1.85, 1.42, 0.25)
H16: at (-0.16, 2.72, 3.11)
H17: at (1.73, 1.33, 0.72)
H18: at (0.14, -2.13, -1.96)
H19: at (0.76, -2.56, -0.35)
H20: at (2.58, -1.12, -1.62)